Deprotonation enthalpies, computed (isolated molecules, 298.15 K, machine-learned potential, ±0.4 kcal/mol)

CCC1CCC(CO)C1:

{"ion_formed": "CCC1CCC(C[O-])C1", "atom": "O", "deprotonation_enthalpy_kcal_per_mol": 373.0}

O=CC1C=C1:

{"ion_formed": "O=C[C-]1C=C1", "atom": "C", "deprotonation_enthalpy_kcal_per_mol": 388.6}

CC(CCO)OO:

{"ion_formed": "CC(CCO)O[O-]", "atom": "O", "deprotonation_enthalpy_kcal_per_mol": 351.6}